Calculated electron affinities of radicals (gas phase, 298.15 K, from a machine-learned potential, ±2 kJ/mol):

| radical | anion | electron affinity (kJ/mol) |
| --- | --- | --- |
| CC#CC1=CC(CC)=N[N]1 | CC#Cc1cc(CC)n[n-]1 | 271.7 |
| CC#CC1=N[N]C(C2CCC2)=C1 | CC#Cc1cc(C2CCC2)[n-]n1 | 275.8 |
| CC#CC1=CC(C(=O)OC)=N[N]1 | CC#Cc1cc(C(=O)OC)n[n-]1 | 330.7 |